## Conformers, computed (gas phase, atoms numbered as in the SMILES, hydrogens last, ±0.4 kJ/mol)

### C#CCC[SiH2][N+](=O)[O-]

{"conformer": "1", "shape": "C2-C3-C4-Si5 56°; C3-C4-Si5-N6 56°; C4-Si5-N6-O7 -166°", "delta_e_kj_per_mol": 0.00}
{"conformer": "2", "shape": "C2-C3-C4-Si5 51°; C3-C4-Si5-N6 -86°; C4-Si5-N6-O7 142°", "delta_e_kj_per_mol": 1.97}
{"conformer": "3", "shape": "C2-C3-C4-Si5 -50°; C3-C4-Si5-N6 -154°; C4-Si5-N6-O7 44°", "delta_e_kj_per_mol": 2.35}
{"conformer": "4", "shape": "C2-C3-C4-Si5 -178°; C3-C4-Si5-N6 -69°; C4-Si5-N6-O7 58°", "delta_e_kj_per_mol": 3.88}
{"conformer": "5", "shape": "C2-C3-C4-Si5 -180°; C3-C4-Si5-N6 -180°; C4-Si5-N6-O7 88°", "delta_e_kj_per_mol": 8.46}

### Nc1ccc(/C=C/C(=O)Cc2ccncc2)cc1

{"conformer": "1", "shape": "H19-N1-C2-C3 -159°; C4-C5-C6-C7 5°; C6-C7-C8-O9 -177°; C7-C8-C10-C11 -73°; C8-C10-C11-C12 136°", "delta_e_kj_per_mol": 0.00}
{"conformer": "2", "shape": "H19-N1-C2-C3 26°; C4-C5-C6-C7 3°; C6-C7-C8-O9 2°; C7-C8-C10-C11 -60°; C8-C10-C11-C12 116°", "delta_e_kj_per_mol": 0.54}
{"conformer": "3", "shape": "H19-N1-C2-C3 24°; C4-C5-C6-C7 179°; C6-C7-C8-O9 -1°; C7-C8-C10-C11 72°; C8-C10-C11-C12 -117°", "delta_e_kj_per_mol": 0.68}
{"conformer": "4", "shape": "H19-N1-C2-C3 -26°; C4-C5-C6-C7 3°; C6-C7-C8-O9 2°; C7-C8-C10-C11 -64°; C8-C10-C11-C12 114°", "delta_e_kj_per_mol": 0.72}
{"conformer": "5", "shape": "H19-N1-C2-C3 -25°; C4-C5-C6-C7 177°; C6-C7-C8-O9 -2°; C7-C8-C10-C11 61°; C8-C10-C11-C12 59°", "delta_e_kj_per_mol": 0.72}

### Nc1ccc(/C=C\C(=O)Cc2ccncc2)cc1

{"conformer": "1", "shape": "H19-N1-C2-C3 29°; C4-C5-C6-C7 -46°; C6-C7-C8-O9 132°; C7-C8-C10-C11 117°; C8-C10-C11-C12 -137°", "delta_e_kj_per_mol": 0.00}
{"conformer": "2", "shape": "H19-N1-C2-C3 159°; C4-C5-C6-C7 144°; C6-C7-C8-O9 138°; C7-C8-C10-C11 137°; C8-C10-C11-C12 48°", "delta_e_kj_per_mol": 1.42}
{"conformer": "3", "shape": "H19-N1-C2-C3 158°; C4-C5-C6-C7 147°; C6-C7-C8-O9 134°; C7-C8-C10-C11 148°; C8-C10-C11-C12 56°", "delta_e_kj_per_mol": 1.46}
{"conformer": "4", "shape": "H19-N1-C2-C3 156°; C4-C5-C6-C7 41°; C6-C7-C8-O9 -148°; C7-C8-C10-C11 41°; C8-C10-C11-C12 55°", "delta_e_kj_per_mol": 2.97}

### C[C@@H]1C[C@@H](CNP(C)C)CCCN1

{"conformer": "1", "shape": "C3-C4-C5-N6 -67°; C4-C5-N6-P7 147°; C5-N6-P7-C8 -63°", "delta_e_kj_per_mol": 0.00}
{"conformer": "2", "shape": "C3-C4-C5-N6 -58°; C4-C5-N6-P7 161°; C5-N6-P7-C8 36°", "delta_e_kj_per_mol": 2.36}
{"conformer": "3", "shape": "C3-C4-C5-N6 -66°; C4-C5-N6-P7 155°; C5-N6-P7-C8 92°", "delta_e_kj_per_mol": 3.13}
{"conformer": "4", "shape": "C3-C4-C5-N6 180°; C4-C5-N6-P7 164°; C5-N6-P7-C8 -67°", "delta_e_kj_per_mol": 3.54}
{"conformer": "5", "shape": "C3-C4-C5-N6 -63°; C4-C5-N6-P7 -68°; C5-N6-P7-C8 102°", "delta_e_kj_per_mol": 4.35}

### C[C@@H]1C[C@H](CNP(C)C)CCCN1

{"conformer": "1", "shape": "C3-C4-C5-N6 -65°; C4-C5-N6-P7 156°; C5-N6-P7-C8 -65°", "delta_e_kj_per_mol": 0.00}
{"conformer": "2", "shape": "C3-C4-C5-N6 66°; C4-C5-N6-P7 -157°; C5-N6-P7-C8 66°", "delta_e_kj_per_mol": 1.30}
{"conformer": "3", "shape": "C3-C4-C5-N6 65°; C4-C5-N6-P7 -151°; C5-N6-P7-C8 64°", "delta_e_kj_per_mol": 3.93}
{"conformer": "4", "shape": "C3-C4-C5-N6 169°; C4-C5-N6-P7 155°; C5-N6-P7-C8 -168°", "delta_e_kj_per_mol": 4.48}
{"conformer": "5", "shape": "C3-C4-C5-N6 60°; C4-C5-N6-P7 153°; C5-N6-P7-C8 -169°", "delta_e_kj_per_mol": 5.63}

### CC(=O)C/C=C/[C@@H](O)[SiH3]

{"conformer": "1", "shape": "C1-C2-C4-C5 179°; C2-C4-C5-C6 -122°; C5-C6-C7-O8 -13°; C6-C7-O8-H18 -52°", "delta_e_kj_per_mol": 0.00}
{"conformer": "2", "shape": "C1-C2-C4-C5 87°; C2-C4-C5-C6 -114°; C5-C6-C7-O8 -13°; C6-C7-O8-H18 -54°", "delta_e_kj_per_mol": 2.26}
{"conformer": "3", "shape": "C1-C2-C4-C5 86°; C2-C4-C5-C6 -115°; C5-C6-C7-O8 127°; C6-C7-O8-H18 -56°", "delta_e_kj_per_mol": 2.51}
{"conformer": "4", "shape": "C1-C2-C4-C5 168°; C2-C4-C5-C6 -127°; C5-C6-C7-O8 128°; C6-C7-O8-H18 -55°", "delta_e_kj_per_mol": 2.95}
{"conformer": "5", "shape": "C1-C2-C4-C5 -166°; C2-C4-C5-C6 128°; C5-C6-C7-O8 -14°; C6-C7-O8-H18 -51°", "delta_e_kj_per_mol": 3.13}